Heats of reaction, calculated (isolated molecules, 298.15 K, ±0.7 kcal/mol)

reaction	type	heat of reaction (kcal/mol)
O=C(O)c1nc(Br)cs1 + methane, C = Cc1nc(Br)cs1 + formic acid, O=CO	exchange of groups with methane	5.1
O=C(O)c1nc(Br)cs1 + nitric acid, O[N+](=O)[O-] = O=C(O)c1nc(Br)c([N+](=O)[O-])s1 + water, O	nitration of the aromatic ring with nitric acid	-17.3
O=C(O)c1nc(Br)cs1 + hydrogen chloride, Cl = O=C(O)c1nc(Cl)cs1 + hydrogen bromide, Br	exchange of bromine for chlorine	1.0
O=C(O)c1nc(Br)cs1 + chlorine, ClCl = O=C(O)c1nc(Br)c(Cl)s1 + hydrogen chloride, Cl	chlorination of the aromatic ring	-23.5
O=C(O)c1nc(C(F)(F)F)cs1 + methylamine, CN = CNC(=O)c1nc(C(F)(F)F)cs1 + water, O	condensation of the acid with methylamine	-12.1
O=C(O)c1nc(C(F)(F)F)cs1 + methane, C = Cc1nc(C(F)(F)F)cs1 + formic acid, O=CO	exchange of groups with methane	4.3
O=C(O)c1nc(C(F)(F)F)cs1 = FC(F)(F)c1cscn1 + carbon dioxide, O=C=O	loss of carbon dioxide	-6.8
O=C(O)c1nc(C(F)(F)F)cs1 + methanol, CO = COC(=O)c1nc(C(F)(F)F)cs1 + water, O	esterification with methanol	-4.3